# Conformers, calculated (isolated molecules, atoms numbered as in the SMILES, hydrogens last, machine-learned potential, ±0.1 kcal/mol)

## C=C(CC#N)CO/C=C\c1ccccc1

{"conformer": "1", "shape": "C1-C2-C3-C4 -128°; C1-C2-C6-O7 -133°; C2-C6-O7-C8 68°; C6-O7-C8-C9 -145°; C8-C9-C10-C11 169°", "relative_energy_kcal_per_mol": 0.00}
{"conformer": "2", "shape": "C1-C2-C3-C4 -129°; C1-C2-C6-O7 -135°; C2-C6-O7-C8 69°; C6-O7-C8-C9 -147°; C8-C9-C10-C11 -6°", "relative_energy_kcal_per_mol": 0.01}
{"conformer": "3", "shape": "C1-C2-C3-C4 -2°; C1-C2-C6-O7 -132°; C2-C6-O7-C8 66°; C6-O7-C8-C9 -151°; C8-C9-C10-C11 165°", "relative_energy_kcal_per_mol": 0.03}
{"conformer": "4", "shape": "C1-C2-C3-C4 -3°; C1-C2-C6-O7 -127°; C2-C6-O7-C8 -174°; C6-O7-C8-C9 175°; C8-C9-C10-C11 10°", "relative_energy_kcal_per_mol": 1.03}
{"conformer": "5", "shape": "C1-C2-C3-C4 -124°; C1-C2-C6-O7 -127°; C2-C6-O7-C8 -161°; C6-O7-C8-C9 -171°; C8-C9-C10-C11 4°", "relative_energy_kcal_per_mol": 1.28}

## C=C(CC#N)CO/C=C/c1ccncc1

{"conformer": "1", "shape": "C1-C2-C3-C4 1°; C1-C2-C6-O7 126°; C2-C6-O7-C8 178°; C6-O7-C8-C9 2°; C8-C9-C10-C11 -163°", "relative_energy_kcal_per_mol": 0.00}
{"conformer": "2", "shape": "C1-C2-C3-C4 -125°; C1-C2-C6-O7 -129°; C2-C6-O7-C8 -177°; C6-O7-C8-C9 -3°; C8-C9-C10-C11 -21°", "relative_energy_kcal_per_mol": 0.30}
{"conformer": "3", "shape": "C1-C2-C3-C4 4°; C1-C2-C6-O7 141°; C2-C6-O7-C8 -73°; C6-O7-C8-C9 0°; C8-C9-C10-C11 -18°", "relative_energy_kcal_per_mol": 0.42}
{"conformer": "4", "shape": "C1-C2-C3-C4 112°; C1-C2-C6-O7 -15°; C2-C6-O7-C8 -79°; C6-O7-C8-C9 3°; C8-C9-C10-C11 0°", "relative_energy_kcal_per_mol": 0.66}
{"conformer": "5", "shape": "C1-C2-C3-C4 121°; C1-C2-C6-O7 140°; C2-C6-O7-C8 -74°; C6-O7-C8-C9 2°; C8-C9-C10-C11 -161°", "relative_energy_kcal_per_mol": 0.79}

## C=C(CC)CO/C=C/C(C)(C)C

{"conformer": "1", "shape": "C1-C2-C3-C4 -124°; C1-C2-C5-O6 -132°; C2-C5-O6-C7 -177°; C5-O6-C7-C8 -1°; C7-C8-C9-C10 -1°", "relative_energy_kcal_per_mol": 0.00}
{"conformer": "2", "shape": "C1-C2-C3-C4 1°; C1-C2-C5-O6 -122°; C2-C5-O6-C7 -178°; C5-O6-C7-C8 0°; C7-C8-C9-C10 1°", "relative_energy_kcal_per_mol": 0.03}
{"conformer": "3", "shape": "C1-C2-C3-C4 120°; C1-C2-C5-O6 145°; C2-C5-O6-C7 -73°; C5-O6-C7-C8 0°; C7-C8-C9-C10 -1°", "relative_energy_kcal_per_mol": 0.15}
{"conformer": "4", "shape": "C1-C2-C3-C4 103°; C1-C2-C5-O6 -7°; C2-C5-O6-C7 -81°; C5-O6-C7-C8 6°; C7-C8-C9-C10 -2°", "relative_energy_kcal_per_mol": 0.92}

## C=C(CC)CO/C=C\F

{"conformer": "1", "shape": "C1-C2-C3-C4 -1°; C1-C2-C5-O6 125°; C2-C5-O6-C7 -65°; C5-O6-C7-C8 -173°", "relative_energy_kcal_per_mol": 0.00}
{"conformer": "2", "shape": "C1-C2-C3-C4 121°; C1-C2-C5-O6 133°; C2-C5-O6-C7 -65°; C5-O6-C7-C8 -179°", "relative_energy_kcal_per_mol": 0.04}
{"conformer": "3", "shape": "C1-C2-C3-C4 0°; C1-C2-C5-O6 122°; C2-C5-O6-C7 177°; C5-O6-C7-C8 1°", "relative_energy_kcal_per_mol": 0.61}
{"conformer": "4", "shape": "C1-C2-C3-C4 -121°; C1-C2-C5-O6 -130°; C2-C5-O6-C7 -177°; C5-O6-C7-C8 -3°", "relative_energy_kcal_per_mol": 0.66}
{"conformer": "5", "shape": "C1-C2-C3-C4 0°; C1-C2-C5-O6 0°; C2-C5-O6-C7 -180°; C5-O6-C7-C8 0°", "relative_energy_kcal_per_mol": 0.83}

## C=C(CC)CO/C=C/S

{"conformer": "1", "shape": "C1-C2-C3-C4 -121°; C1-C2-C5-O6 -131°; C2-C5-O6-C7 -178°; C5-O6-C7-C8 -1°; C7-C8-S9-H21 -114°", "relative_energy_kcal_per_mol": 0.00}
{"conformer": "2", "shape": "C1-C2-C3-C4 -119°; C1-C2-C5-O6 -143°; C2-C5-O6-C7 72°; C5-O6-C7-C8 0°; C7-C8-S9-H21 117°", "relative_energy_kcal_per_mol": 0.03}
{"conformer": "3", "shape": "C1-C2-C3-C4 -1°; C1-C2-C5-O6 121°; C2-C5-O6-C7 177°; C5-O6-C7-C8 0°; C7-C8-S9-H21 -1°", "relative_energy_kcal_per_mol": 1.95}
{"conformer": "4", "shape": "C1-C2-C3-C4 -122°; C1-C2-C5-O6 -131°; C2-C5-O6-C7 -179°; C5-O6-C7-C8 -1°; C7-C8-S9-H21 5°", "relative_energy_kcal_per_mol": 1.96}
{"conformer": "5", "shape": "C1-C2-C3-C4 -110°; C1-C2-C5-O6 -2°; C2-C5-O6-C7 -179°; C5-O6-C7-C8 0°; C7-C8-S9-H21 0°", "relative_energy_kcal_per_mol": 2.71}

## C=C(CC)CO/C=C\S

{"conformer": "1", "shape": "C1-C2-C3-C4 -123°; C1-C2-C5-O6 -134°; C2-C5-O6-C7 66°; C5-O6-C7-C8 -156°; C7-C8-S9-H21 -2°", "relative_energy_kcal_per_mol": 0.00}
{"conformer": "2", "shape": "C1-C2-C3-C4 1°; C1-C2-C5-O6 -127°; C2-C5-O6-C7 65°; C5-O6-C7-C8 -162°; C7-C8-S9-H21 -2°", "relative_energy_kcal_per_mol": 0.01}
{"conformer": "3", "shape": "C1-C2-C3-C4 -1°; C1-C2-C5-O6 -3°; C2-C5-O6-C7 -79°; C5-O6-C7-C8 164°; C7-C8-S9-H21 2°", "relative_energy_kcal_per_mol": 0.54}
{"conformer": "4", "shape": "C1-C2-C3-C4 1°; C1-C2-C5-O6 -121°; C2-C5-O6-C7 -172°; C5-O6-C7-C8 -166°; C7-C8-S9-H21 3°", "relative_energy_kcal_per_mol": 1.02}
{"conformer": "5", "shape": "C1-C2-C3-C4 -123°; C1-C2-C5-O6 -133°; C2-C5-O6-C7 -179°; C5-O6-C7-C8 168°; C7-C8-S9-H21 0°", "relative_energy_kcal_per_mol": 1.10}